Computed conformers (gas phase, atoms numbered as in the SMILES, hydrogens last, ±0.004 eV)

Cc1ccc([C@@H]2CC[C@@H](C=O)C2)cc1:

conformer: shape, ΔE (eV)
1: C4-C5-C6-C7 -123°; C8-C9-C10-O11 2°, 0.000
2: C4-C5-C6-C7 58°; C8-C9-C10-O11 120°, 0.012
3: C4-C5-C6-C7 5°; C8-C9-C10-O11 120°, 0.033
4: C4-C5-C6-C7 118°; C8-C9-C10-O11 2°, 0.033

Cc1ccc([C@@H]2CC[C@H](C=O)C2)cc1:

1: C4-C5-C6-C7 -113°; C8-C9-C10-O11 -110°, 0.000
2: C4-C5-C6-C7 -123°; C8-C9-C10-O11 4°, 0.032
3: C4-C5-C6-C7 57°; C8-C9-C10-O11 1°, 0.032
4: C4-C5-C6-C7 -170°; C8-C9-C10-O11 2°, 0.063

Cc1ccc([C@@H]2CC[C@@H](CN)C2)cc1:

1: C4-C5-C6-C7 65°; C8-C9-C10-N11 -64°; C9-C10-N11-H28 -175°, 0.000
2: C4-C5-C6-C7 65°; C8-C9-C10-N11 -178°; C9-C10-N11-H28 -65°, 0.004
3: C4-C5-C6-C7 66°; C8-C9-C10-N11 -63°; C9-C10-N11-H28 -65°, 0.017
4: C4-C5-C6-C7 52°; C8-C9-C10-N11 178°; C9-C10-N11-H28 66°, 0.029
5: C4-C5-C6-C7 169°; C8-C9-C10-N11 -63°; C9-C10-N11-H28 65°, 0.030

Cc1ccc([C@@H]2CC[C@H](CO)C2)cc1:

1: C4-C5-C6-C7 58°; C8-C9-C10-O11 180°; C9-C10-O11-H28 59°, 0.000
2: C4-C5-C6-C7 61°; C8-C9-C10-O11 68°; C9-C10-O11-H28 -177°, 0.003
3: C4-C5-C6-C7 59°; C8-C9-C10-O11 61°; C9-C10-O11-H28 180°, 0.020
4: C4-C5-C6-C7 52°; C8-C9-C10-O11 66°; C9-C10-O11-H28 -63°, 0.022
5: C4-C5-C6-C7 52°; C8-C9-C10-O11 64°; C9-C10-O11-H28 178°, 0.023